Tautomers (computed, isolated molecules, 298.15 K, ±3 kJ/mol):

tautomer A,tautomer B,ΔH (A to B) (kJ/mol),ΔG (A to B) (kJ/mol)
N#Cc1ccc2[nH]c(Br)nc2c1,N#Cc1ccc2nc(Br)[nH]c2c1,0.0,0.0
N#Cc1ccc2c(c1)=NC(C(=O)O)N=2,N#Cc1ccc2nc(C(=O)O)[nH]c2c1,-162.7,-160.3
N#Cc1ccc2[nH]c(C(=O)O)nc2c1,N#Cc1ccc2nc(C(=O)O)[nH]c2c1,0.7,0.7
N#Cc1ccc2c(c1)=NC(=C(O)O)N=2,N#Cc1ccc2nc(C(=O)O)[nH]c2c1,-109.4,-110.1
N#Cc1ccc2c(c1)=NC(C(=N)O)N=2,N#Cc1ccc2nc(C(N)=O)[nH]c2c1,-223.1,-222.8
N#Cc1ccc2[nH]c(C(=N)O)nc2c1,N#Cc1ccc2nc(C(N)=O)[nH]c2c1,-50.6,-52.6
N#Cc1ccc2[nH]c(C(N)=O)nc2c1,N#Cc1ccc2nc(C(N)=O)[nH]c2c1,0.7,0.6
N#Cc1ccc2c(c1)=NC(C(N)=O)N=2,N#Cc1ccc2nc(C(N)=O)[nH]c2c1,-170.8,-169.8